A distorted molecule, calculated forces (eV/Å, ±0.009) and positions (Å). Atoms in the order of the SMILES, hydrogens last

C=CC/C=C\OCC(=C)[SiH3]:

Energy above the relaxed shape: 2.46 eV

{"atoms": ["C", "C", "C", "C", "C", "O", "C", "C", "C", "Si", "H", "H", "H", "H", "H", "H", "H", "H", "H", "H", "H", "H", "H", "H"],
 "forces": [[-7.74, -7.46, -6.72], [1.57, 1.05, -1.13], [1.26, 2.29, 1.89], [-0.92, -3.62, 1.3], [3.22, 4.44, -2.59], [-0.16, -2.23, 0.93], [-1.72, 1.74, -1.87], [1.58, -0.55, 2.84], [-0.91, 1.43, -2.56], [-4.98, 1.83, 0.81], [6.58, 5.57, 5.24], [-0.97, 0.61, 1.37], [0.96, 0.04, 0.06], [-0.77, -0.01, -0.4], [-0.35, -0.96, -0.86], [-0.9, 1.24, -0.27], [-0.73, -2.09, 1.56], [0.55, -0.43, 0.54], [-0.54, -0.5, -0.04], [0.45, -0.03, 1.29], [-0.1, -1.0, 0.9], [4.17, 0.5, -1.01], [-0.48, -1.15, -1.23], [0.94, -0.69, -0.05]],
 "positions": [[3.64, 1.17, -1.79], [2.39, 0.78, -1.38], [1.82, 1.18, -0.1], [1.6, 0.04, 0.79], [0.38, -0.31, 1.33], [-0.6, 0.66, 1.24], [-1.83, 0.06, 1.66], [-2.41, -0.8, 0.5], [-2.76, -2.07, 0.81], [-2.06, -0.2, -1.17], [4.31, 1.67, -1.41], [4.03, 0.76, -2.8], [1.67, 0.24, -2.01], [0.94, 1.77, -0.18], [2.5, 1.91, 0.46], [2.41, -0.74, 0.93], [0.29, -1.11, 1.96], [-1.8, -0.49, 2.59], [-2.4, 0.97, 1.84], [-3.17, -2.67, -0.04], [-2.87, -2.28, 1.84], [-0.79, -0.05, -1.47], [-2.76, -1.09, -1.99], [-2.9, 1.11, -1.28]]}

Bond to hydrogen, length, relaxed length, force on H away from its neighbour:
C1–H11 0.92 1.08 10.00
C1–H12 1.16 1.08 -1.74
C2–H13 1.10 1.08 -0.68
C3–H14 1.06 1.09 0.66
C3–H15 1.14 1.09 -1.24
C4–H16 1.13 1.08 -1.53
C5–H17 1.02 1.09 2.66
C7–H18 1.08 1.09 0.70
C7–H19 1.09 1.09 -0.14
C9–H20 1.12 1.08 -1.13
C9–H21 1.06 1.09 1.09
Si10–H22 1.31 1.47 4.32
Si10–H23 1.40 1.48 1.69
Si10–H24 1.56 1.47 -1.08